**Computed conformers of CO[C@@H](CC=O)OC(C)=O (isolated molecules, atoms numbered as in the SMILES, hydrogens last, machine-learned potential, ±0.004 eV)**

| conformer | shape | ΔE (eV) |
| --- | --- | --- |
| 1 | C1-O2-C3-C4 172°; O2-C3-C4-C5 -175°; C3-C4-C5-O6 3°; O2-C3-O7-C8 107°; C3-O7-C8-C9 170° | 0.000 |
| 2 | C1-O2-C3-C4 164°; O2-C3-C4-C5 -75°; C3-C4-C5-O6 -8°; O2-C3-O7-C8 162°; C3-O7-C8-C9 -177° | 0.026 |
| 3 | C1-O2-C3-C4 172°; O2-C3-C4-C5 63°; C3-C4-C5-O6 130°; O2-C3-O7-C8 158°; C3-O7-C8-C9 177° | 0.038 |
| 4 | C1-O2-C3-C4 170°; O2-C3-C4-C5 179°; C3-C4-C5-O6 122°; O2-C3-O7-C8 102°; C3-O7-C8-C9 180° | 0.063 |
| 5 | C1-O2-C3-C4 171°; O2-C3-C4-C5 -61°; C3-C4-C5-O6 -128°; O2-C3-O7-C8 155°; C3-O7-C8-C9 -179° | 0.065 |